Acidities (calculated, gas phase, 298.15 K, machine-learned potential, ±0.03 eV):

Nc1ccc(C(=O)C(=O)c2ccc(F)cc2)cc1

ion formed                            atom  deprotonation enthalpy (eV)
[NH-]c1ccc(C(=O)C(=O)c2ccc(F)cc2)cc1  N     14.845

O=C(Br)C(=O)Cc1ccccc1

ion formed                 atom  deprotonation enthalpy (eV)
O=C(Br)C(=O)[CH-]c1ccccc1  C     14.209